**Bonds broken and formed, computed (gas phase, 298.15 K, bond dissociation enthalpies in kcal/mol, ±0.6 kcal/mol)**

C=Cc1ccc2cccc(N(C)C)c2c1 + Cl -> C=CCl + CN(C)c1cccc2ccccc12; broken C-C in C=Cc1ccc2cccc(N(C)C)c2c1 116.5, Cl-H in Cl 103.0; formed C-Cl in C=CCl 94.6, C-H in CN(C)c1cccc2ccccc12 112.5; ΔH 219.5 - 207.1 = 12.4 kcal/mol

C=Cc1ccc2cccc(S(C)(=O)=O)c2c1 + ClCl -> Cl + C=Cc1ccc2cccc(S(=O)(=O)CCl)c2c1; broken H-C in C=Cc1ccc2cccc(S(C)(=O)=O)c2c1 104.5, Cl-Cl in ClCl 57.8; formed H-Cl in Cl 103.0, C-Cl in C=Cc1ccc2cccc(S(=O)(=O)CCl)c2c1 82.4; ΔH 162.3 - 185.4 = -23.1 kcal/mol